Computed enthalpies of homolysis (gas phase, 298.15 K, ±2 kJ/mol)

COC(=O)CC(=O)c1cccc(C2CC2)c1:

| bond | radicals formed | enthalpy of homolysis (kJ/mol) |
| --- | --- | --- |
| C-C | [CH2]C(=O)OC + O=[C]c1cccc(C2CC2)c1 | 329 |
| C-C | CO[C]=O + [CH2]C(=O)c1cccc(C2CC2)c1 | 361 |
| C-O | [CH3] (methyl radical) + [O]C(=O)CC(=O)c1cccc(C2CC2)c1 | 371 |
| C-H | COC(=O)[CH]C(=O)c1cccc(C2CC2)c1 + [H] (hydrogen atom) | 401 |
| C-H | COC(=O)CC(=O)c1cccc([C]2CC2)c1 + [H] (hydrogen atom) | 409 |
| C-C | COC(=O)C[C]=O + [c]1cccc(C2CC2)c1 | 414 |
| C-H | [CH2]OC(=O)CC(=O)c1cccc(C2CC2)c1 + [H] (hydrogen atom) | 418 |
| C-O | C[O] (methoxy radical) + O=[C]CC(=O)c1cccc(C2CC2)c1 | 420 |
| C-H | COC(=O)CC(=O)c1cccc(C2[CH]C2)c1 + [H] (hydrogen atom) | 453 |
| C-H | COC(=O)CC(=O)c1[c]c(C2CC2)ccc1 + [H] (hydrogen atom) | 466 |
| C-H | COC(=O)CC(=O)c1cc[c]c(C2CC2)c1 + [H] (hydrogen atom) | 469 |
| C-H | COC(=O)CC(=O)c1[c]ccc(C2CC2)c1 + [H] (hydrogen atom) | 470 |
| C-H | COC(=O)CC(=O)c1c[c]cc(C2CC2)c1 + [H] (hydrogen atom) | 472 |
| C-C | COC(=O)CC(=O)c1c[c]ccc1 + [CH]1CC1 | 473 |

Cc1cnc(C(=O)O)nc1:

| bond | radicals formed | enthalpy of homolysis (kJ/mol) |
| --- | --- | --- |
| C-H | [CH2]c1cnc(C(=O)O)nc1 + [H] (hydrogen atom) | 377 |
| C-C | Cc1cn[c]nc1 + O=[C]O | 416 |
| C-H | Cc1[c]nc(C(=O)O)nc1 + [H] (hydrogen atom) | 447 |
| C-C | [CH3] (methyl radical) + O=C(O)c1nc[c]cn1 | 447 |
| O-H | Cc1cnc(C([O])=O)nc1 + [H] (hydrogen atom) | 460 |
| C-O | Cc1cnc([C]=O)nc1 + [OH] (hydroxyl radical) | 460 |